Computed proton affinities (isolated molecules, 298.15 K, ±0.4 kcal/mol)

**CC(=N)Cl**

ion formed: atom | proton affinity (kcal/mol)
- CC(=[NH2+])Cl: N | 208.1

**CC(=N)N(C)C**

- CC(=[NH2+])N(C)C: N | 241.9

**CC(=N)O**

- CC(=[NH2+])O: N | 218.4

**CC(=N)OC(F)(F)F**

- CC(=[NH2+])OC(F)(F)F: N | 209.7

**CC(=N)S**

- CC(=[NH2+])S: N | 219.4
- CC(=N)[SH2+]: S | 180.5

**CC(=N)S(C)(=O)=O**

- CC(=[NH2+])S(C)(=O)=O: N | 207.0
- CC(=N)S(C)(=O)=[OH+]: O | 194.1

**CC(=N)[N+](=O)[O-]**

- CC(=[NH2+])[N+](=O)[O-]: N | 194.3

**CC(=N)[SiH3]**

- CC(=[NH2+])[SiH3]: N | 222.1